Isomers (calculated, isolated molecules, 298.15 K):

C13H22O2S2 (±1.1 kJ/mol):

isomer: enthalpy above the lowest of these (kJ/mol)
C1COC[C@H]2SCC[C@@]2(OC[C@H]2CCSC2)C1: 0
C1COC[C@H]2SCC[C@@]2(OC[C@@H]2CCSC2)C1: 3
C1COC[C@H]2SCC[C@]2(OC[C@@H]2CCSC2)C1: 4
C1COC[C@H]2SCC[C@]2(OC[C@H]2CCSC2)C1: 5

C13H12BNO2 (±3 kJ/mol):

OB(O)c1ccccc1/C=N/c1ccccc1: 0
OB(O)/C=C/c1cccc(-c2ccncc2)c1: 11
OB(O)c1cccc(/C=C/c2ccncc2)c1: 11
N#Cc1ccc([C@@H]2C=C[C@H](B(O)O)C=C2)cc1: 66
N#Cc1ccc(/C=C/C=C/C=C/B(O)O)cc1: 99

C12H14N2O4 (±1.2 kJ/mol):

CN(C)CC(=O)/C=C(\O)c1ccc([N+](=O)[O-])cc1: 0
CN(C)CC(=O)/C=C(/O)c1ccc([N+](=O)[O-])cc1: 56